**Calculated conformers (gas phase, atoms numbered as in the SMILES, hydrogens last, ±0.1 kcal/mol)**

CN(c1ccncc1)[C@@H]1N[C@@H]([Si](C)(C)C)C[C@H]2CCCC[C@@H]21

conformer: shape | ΔE (kcal/mol)
1: C1-N2-C3-C4 11°; C1-N2-C9-N10 90°; N10-C11-Si12-C13 -171°; N2 on C9 axial; Si12 on C11 equatorial; C18 on C17 equatorial; C21 on C22 equatorial; C16 on C17 equatorial; C9 on C22 equatorial | 0.00
2: C1-N2-C3-C4 172°; C1-N2-C9-N10 49°; N10-C11-Si12-C13 -53°; N2 on C9 axial; Si12 on C11 equatorial; C18 on C17 equatorial; C21 on C22 equatorial; C16 on C17 equatorial; C9 on C22 equatorial | 1.02
3: C1-N2-C3-C4 -172°; C1-N2-C9-N10 70°; N10-C11-Si12-C13 -172°; N2 on C9 axial; Si12 on C11 equatorial; C18 on C17 equatorial; C21 on C22 equatorial; C16 on C17 equatorial; C9 on C22 equatorial | 1.25
4: C1-N2-C3-C4 173°; C1-N2-C9-N10 50°; N10-C11-Si12-C13 173°; N2 on C9 axial; Si12 on C11 equatorial; C18 on C17 equatorial; C21 on C22 equatorial; C16 on C17 equatorial; C9 on C22 equatorial | 2.60
5: C1-N2-C3-C4 165°; C1-N2-C9-N10 43°; N10-C11-Si12-C13 61° | 4.75

CN(c1ccncc1)c1cc2nc[nH]c2cn1

1: C1-N2-C3-C4 -13°; C1-N2-C9-C10 135° | 0.00
2: C1-N2-C3-C4 -131°; C1-N2-C9-C10 -164° | 1.03
3: C1-N2-C3-C4 1°; C1-N2-C9-C10 65° | 1.52
4: C1-N2-C3-C4 -35°; C1-N2-C9-C10 -10° | 2.10